Distorted molecules: calculated forces (eV/Å, ±0.009) and positions (Å); atoms in the order of the SMILES, hydrogens last

**CN(C)[C@@H]1CCC=C[C@@H]1c1ccc(Cl)cc1**

Energy above the relaxed shape: 0.386 eV

C1: force (0.007, 0.028, 0.015); at (-0.453, 2.130, 0.131)
N2: force (0.003, -0.023, -0.013); at (-1.426, 1.149, -0.332)
C3: force (0.009, 0.003, 0.025); at (-2.764, 1.680, -0.139)
C4: force (-0.030, 0.004, -0.016); at (-1.290, -0.184, 0.267)
C5: force (-0.026, 0.016, 0.035); at (-0.866, -0.213, 1.733)
C6: force (-0.017, -0.016, -0.001); at (-1.069, -1.611, 2.307)
C7: force (0.012, 0.000, -0.003); at (-0.556, -2.673, 1.379)
C8: force (-0.020, 0.005, 0.013); at (-0.246, -2.448, 0.100)
C9: force (0.012, -0.039, 0.042); at (-0.396, -1.116, -0.583)
C10: force (-0.350, -0.194, 0.125); at (0.942, -0.520, -0.958)
C11: force (-1.636, -1.325, 1.318); at (1.064, 0.213, -2.140)
C12: force (0.516, 3.606, -5.809); at (2.252, 0.770, -2.396)
C13: force (1.444, -0.660, 1.947); at (3.355, 0.700, -1.643)
Cl14: force (-0.249, -0.026, -0.093); at (4.853, 1.460, -2.066)
C15: force (0.309, -0.077, 0.292); at (3.270, -0.039, -0.472)
C16: force (-0.005, -0.030, 0.040); at (2.065, -0.649, -0.141)
H17: force (0.000, -0.004, 0.001); at (-0.531, 3.018, -0.496)
H18: force (-0.002, -0.006, -0.014); at (-0.620, 2.437, 1.173)
H19: force (0.003, -0.006, 0.004); at (0.559, 1.746, 0.044)
H20: force (-0.005, 0.006, -0.005); at (-2.845, 2.639, -0.650)
H21: force (-0.005, -0.003, -0.013); at (-3.011, 1.845, 0.922)
H22: force (-0.003, -0.004, -0.003); at (-3.501, 1.002, -0.565)
H23: force (0.019, 0.008, 0.006); at (-2.287, -0.634, 0.216)
H24: force (0.009, -0.016, -0.015); at (-1.444, 0.515, 2.307)
H25: force (0.015, 0.008, -0.006); at (0.184, 0.072, 1.820)
H26: force (0.001, 0.003, 0.008); at (-0.575, -1.701, 3.276)
H27: force (0.014, 0.003, -0.005); at (-2.134, -1.783, 2.496)
H28: force (-0.001, 0.001, -0.005); at (-0.438, -3.672, 1.782)
H29: force (0.002, -0.006, -0.002); at (0.144, -3.259, -0.504)
H30: force (0.003, 0.003, 0.006); at (-0.935, -1.274, -1.522)
H31: force (0.162, 0.095, -0.060); at (0.202, 0.323, -2.783)
H32: force (-0.187, -1.326, 2.138); at (2.348, 1.397, -3.401)
H33: force (-0.009, -0.039, 0.057); at (4.137, -0.139, 0.165)
H34: force (0.004, 0.012, -0.010); at (2.001, -1.239, 0.764)

**CC/C=C/C=C\C=C\CC#N**

Energy above the relaxed shape: 8.694 eV

C1: force (6.227, 1.319, -1.108); at (-3.761, -0.614, -2.238)
C2: force (-2.907, 0.287, -4.563); at (-2.403, -1.454, -1.673)
C3: force (4.343, 4.086, 5.166); at (-1.157, -0.925, -2.155)
C4: force (-8.061, -5.097, -0.663); at (-0.303, -0.372, -1.050)
C5: force (11.904, 5.310, -1.634); at (0.744, 0.309, -1.300)
C6: force (-2.375, 1.835, -5.577); at (1.905, 0.691, -0.358)
C7: force (-9.301, -5.780, -3.354); at (1.733, 0.650, 1.018)
C8: force (10.781, 6.349, 7.320); at (2.525, 1.006, 1.848)
C9: force (-1.910, -15.315, -5.176); at (2.638, 1.006, 3.358)
C10: force (12.722, 10.603, -2.625); at (1.184, 0.341, 3.848)
N11: force (-9.662, -10.514, 2.051); at (0.517, -0.481, 3.982)
H12: force (-0.785, -0.948, -1.455); at (-3.680, 0.306, -1.568)
H13: force (-1.899, -0.742, -0.139); at (-4.530, -1.276, -2.041)
H14: force (-2.086, -0.036, 2.982); at (-3.353, -0.454, -3.397)
H15: force (0.673, -0.314, 1.952); at (-2.612, -1.589, -0.668)
H16: force (-0.945, -1.430, 0.179); at (-2.424, -2.353, -2.250)
H17: force (-1.363, -0.945, -0.393); at (-0.681, -0.537, -3.067)
H18: force (0.732, 0.293, -1.106); at (-0.686, -0.585, -0.011)
H19: force (-1.886, -0.945, 2.794); at (1.187, 0.572, -2.435)
H20: force (-2.202, -2.406, 1.411); at (2.750, 1.461, -0.841)
H21: force (1.643, 1.148, -1.676); at (0.810, 0.062, 1.510)
H22: force (-1.122, -1.168, 0.734); at (3.419, 1.627, 1.423)
H23: force (-3.188, 2.039, -1.571); at (3.616, 0.259, 3.834)
H24: force (0.666, 12.371, 6.450); at (2.633, 1.746, 3.821)

**CC(=O)CC[C@@H](Cl)C(F)F**

Energy above the relaxed shape: 0.267 eV

C1: force (0.033, -0.010, -0.016); at (1.998, 0.120, -2.353)
C2: force (-0.010, 0.005, 0.018); at (1.396, 0.080, -0.974)
O3: force (0.015, -0.005, -0.016); at (1.849, 0.733, -0.058)
C4: force (-0.024, 0.022, 0.004); at (0.191, -0.818, -0.795)
C5: force (0.336, -0.144, 0.269); at (-0.424, -0.764, 0.592)
C6: force (2.101, -0.570, 1.861); at (-1.039, 0.581, 0.934)
Cl7: force (-3.086, 0.967, -2.699); at (-2.259, 0.969, -0.104)
C8: force (0.446, -0.137, 0.254); at (-1.616, 0.614, 2.335)
F9: force (-0.037, 0.002, -0.017); at (-2.463, -0.424, 2.536)
F10: force (-0.032, -0.001, 0.118); at (-0.599, 0.476, 3.224)
H11: force (-0.008, -0.001, 0.002); at (1.291, 0.580, -3.044)
H12: force (-0.008, 0.013, 0.005); at (2.192, -0.890, -2.715)
H13: force (-0.008, 0.001, -0.002); at (2.919, 0.694, -2.339)
H14: force (0.016, -0.013, -0.008); at (-0.543, -0.565, -1.564)
H15: force (-0.001, -0.006, 0.000); at (0.512, -1.838, -1.019)
H16: force (-0.013, 0.024, -0.007); at (-1.191, -1.532, 0.682)
H17: force (0.021, -0.067, -0.030); at (0.343, -0.962, 1.340)
H18: force (0.273, -0.109, 0.279); at (-0.303, 1.376, 0.858)
H19: force (-0.012, 0.029, -0.016); at (-2.147, 1.537, 2.553)

**C#CCCCO[N+](=O)[O-]**

Energy above the relaxed shape: 2.648 eV

C1: force (-4.522, -3.022, 3.079); at (-2.029, -2.101, -0.454)
C2: force (2.042, 1.451, -0.890); at (-1.203, -1.407, -0.927)
C3: force (-0.483, 2.509, -1.100); at (-0.080, -0.663, -1.431)
C4: force (5.331, -6.178, -10.178); at (1.008, -0.380, -0.377)
C5: force (0.722, 4.595, 7.766); at (0.663, 0.204, 0.738)
O6: force (1.289, -3.330, 0.548); at (0.270, 1.686, 0.232)
N7: force (-2.774, 0.516, 3.695); at (-0.026, 2.394, 1.284)
O8: force (0.171, 2.738, -3.065); at (-0.004, 1.778, 2.437)
O9: force (1.272, -1.356, 0.956); at (-0.502, 3.501, 1.022)
H10: force (2.139, 1.266, -1.679); at (-2.870, -2.642, 0.134)
H11: force (0.676, -0.491, 0.089); at (0.267, -1.122, -2.345)
H12: force (-0.279, -0.470, 0.409); at (-0.403, 0.324, -1.834)
H13: force (-0.065, 1.311, 1.130); at (1.353, -1.466, -0.293)
H14: force (-2.728, -0.563, 1.437); at (2.015, 0.054, -0.947)
H15: force (-2.190, 0.400, -1.885); at (1.585, 0.271, 1.515)
H16: force (-0.599, 0.625, -0.311); at (-0.115, -0.282, 1.319)